# Electron affinities of radicals, calculated (gas phase, 298.15 K, from a machine-learned potential, ±0.02 eV)

radical	anion	electron affinity (eV)
CC(C)C1CCN([S])CC1	CC(C)C1CCN([S-])CC1	1.336
CC(C)C1CC[N]CC1	CC(C)C1CC[N-]CC1	0.814